Computed proton affinities (isolated molecules, 298.15 K, ±2 kJ/mol)

O=C(NC[N+](=O)[O-])OCCO

ion formed,atom,proton affinity (kJ/mol)
O=[N+]([O-])CNC(=[OH+])OCCO,O,869.3

NC(=O)C1CC1c1ccco1

ion formed,atom,proton affinity (kJ/mol)
NC(=[OH+])C1CC1c1ccco1,O,910.1